A relaxed molecule: calculated positions (nm); atoms in the order of the SMILES, hydrogens last

**C=CCc1cccc(/C=C\N(C)C)c1**

atom x y z
C1 -0.1787 -0.1395 -0.4512
C2 -0.2261 -0.1610 -0.3286
C3 -0.2715 -0.0526 -0.2354
C4 -0.1923 -0.0518 -0.1067
C5 -0.2528 -0.0802 0.0154
C6 -0.1773 -0.0816 0.1325
C7 -0.0417 -0.0530 0.1292
C8 0.0214 -0.0230 0.0075
C9 0.1653 0.0018 -0.0033
C10 0.2526 0.0433 0.0906
N11 0.2251 0.0852 0.2213
C12 0.3450 0.1086 0.2997
C13 0.1318 0.1965 0.2330
C14 -0.0556 -0.0248 -0.1091
H15 -0.1467 -0.2213 -0.5142
H16 -0.1711 -0.0394 -0.4916
H17 -0.2319 -0.2622 -0.2904
H18 -0.2622 0.0439 -0.2856
H19 -0.3770 -0.0665 -0.2114
H20 -0.3588 -0.1018 0.0189
H21 -0.2247 -0.1054 0.2267
H22 0.0170 -0.0552 0.2200
H23 0.2088 -0.0190 -0.1002
H24 0.3578 0.0444 0.0636
H25 0.3175 0.1244 0.4037
H26 0.4100 0.0215 0.2944
H27 0.4009 0.1966 0.2649
H28 0.1041 0.2091 0.3376
H29 0.0417 0.1772 0.1757
H30 0.1768 0.2899 0.1972
H31 -0.0075 -0.0049 -0.2042